Computed positions (Å) and forces (eV/Å, ±0.009), a distorted molecule. Atoms in the order of the SMILES, hydrogens last

# CC(=O)/N=C\C=C\P(C)C

Energy above the relaxed shape: 7.263 eV

atom x y z Fx Fy Fz
C1 -2.255 1.711 2.912 -0.698 2.053 -3.208
C2 -1.232 1.935 1.928 9.367 2.417 0.992
O3 0.067 2.073 2.265 -5.297 -1.132 -1.009
N4 -1.511 2.359 0.649 -0.197 -3.701 -2.300
C5 -1.160 1.429 -0.377 -10.568 18.173 0.827
C6 -0.502 0.444 -0.320 10.593 -16.619 3.378
C7 -0.140 -0.383 -1.360 -0.620 0.171 -3.340
P8 0.785 -2.101 -1.569 -11.817 -0.464 5.952
C9 1.842 -1.771 -2.630 8.074 8.889 -9.392
C10 1.498 -1.936 -0.038 3.721 -3.831 3.564
H11 -1.885 1.460 3.817 0.971 -0.469 2.747
H12 -2.713 0.936 2.389 -2.268 -1.406 -0.027
H13 -2.727 2.701 2.762 -0.851 -0.808 0.937
H14 -1.581 1.932 -1.280 0.765 -1.121 0.171
H15 -0.072 0.005 0.700 -1.136 1.422 -1.749
H16 -0.497 0.072 -2.360 0.544 -0.922 1.173
H17 2.602 -2.479 -2.749 1.086 -1.100 -0.413
H18 2.399 -0.664 -2.430 -0.569 -2.730 0.234
H19 1.561 -1.281 -3.720 -0.148 -2.227 2.429
H20 2.091 -1.077 0.094 0.774 1.285 0.075
H21 0.954 -2.113 0.921 -0.185 0.094 -1.223
H22 2.300 -2.862 -0.021 -1.540 2.027 0.184

Bond to hydrogen, length, relaxed length, force on H away from its neighbour:
C1–H11 1.009 1.085 2.935
C1–H12 1.041 1.089 2.058
C1–H13 1.107 1.089 -0.487
C5–H14 1.116 1.089 -0.932
C6–H15 1.191 1.082 -2.433
C7–H16 1.155 1.088 -1.547
C9–H17 1.045 1.090 1.581
C9–H18 1.255 1.091 -2.623
C9–H19 1.228 1.088 -3.012
C10–H20 1.052 1.090 1.495
C10–H21 1.117 1.088 -0.975
C10–H22 1.225 1.089 -2.538